Conformers (calculated, gas phase, atoms numbered as in the SMILES, hydrogens last, from a machine-learned potential, ±0.4 kJ/mol)

O=C(O)OB(O)N(C(=O)F)C(=O)c1nnsc1Br

conformer,shape,relative energy (kJ/mol)
1,O1-C2-O3-H19 -178°; O1-C2-O4-B5 6°; C2-O4-B5-O6 1°; O4-B5-O6-H20 -6°; O4-B5-N7-C8 -42°; hydrogen bond O6-H···O1 1.88 Å,0.0
2,O1-C2-O3-H19 0°; O1-C2-O4-B5 -2°; C2-O4-B5-O6 3°; O4-B5-O6-H20 0°; O4-B5-N7-C8 -159°; hydrogen bond O6-H···O1 1.88 Å,0.3
3,O1-C2-O3-H19 0°; O1-C2-O4-B5 -1°; C2-O4-B5-O6 2°; O4-B5-O6-H20 1°; O4-B5-N7-C8 20°; hydrogen bond O6-H···O1 1.89 Å,2.5

O=C(O)OB(O)c1ccc2c(c1)CN2

conformer,shape,relative energy (kJ/mol)
1,O1-C2-O3-H15 0°; O1-C2-O4-B5 1°; C2-O4-B5-O6 1°; O4-B5-O6-H16 -1°; O4-B5-C7-C8 1°; hydrogen bond O6-H···O1 1.87 Å,0.0
2,O1-C2-O3-H15 0°; O1-C2-O4-B5 0°; C2-O4-B5-O6 0°; O4-B5-O6-H16 0°; O4-B5-C7-C8 -179°; hydrogen bond O6-H···O1 1.87 Å,0.2
3,O1-C2-O3-H15 179°; O1-C2-O4-B5 -180°; C2-O4-B5-O6 0°; O4-B5-O6-H16 178°; O4-B5-C7-C8 175°; hydrogen bond O3-H···O6 1.75 Å,30.7
4,O1-C2-O3-H15 179°; O1-C2-O4-B5 -178°; C2-O4-B5-O6 0°; O4-B5-O6-H16 180°; O4-B5-C7-C8 -1°; hydrogen bond O3-H···O6 1.76 Å,32.2

O=C(O)OB(O)c1cccc2c(NO)cccc12

conformer,shape,relative energy (kJ/mol)
1,O1-C2-O3-H19 0°; O1-C2-O4-B5 0°; C2-O4-B5-O6 -1°; O4-B5-O6-H20 0°; O4-B5-C7-C8 -1°; hydrogen bond O6-H···O1 1.83 Å,0.0
2,O1-C2-O3-H19 0°; O1-C2-O4-B5 0°; C2-O4-B5-O6 0°; O4-B5-O6-H20 0°; O4-B5-C7-C8 1°; hydrogen bond O6-H···O1 1.83 Å,5.4
3,O1-C2-O3-H19 0°; O1-C2-O4-B5 1°; C2-O4-B5-O6 0°; O4-B5-O6-H20 -1°; O4-B5-C7-C8 166°; hydrogen bond O6-H···O1 1.85 Å,9.7
4,O1-C2-O3-H19 -179°; O1-C2-O4-B5 178°; C2-O4-B5-O6 3°; O4-B5-O6-H20 -175°; O4-B5-C7-C8 31°; hydrogen bond O3-H···O6 1.76 Å,30.3

O=C(O)OB(O)c1ccnnn1

conformer,shape,relative energy (kJ/mol)
1,O1-C2-O3-H13 0°; O1-C2-O4-B5 0°; C2-O4-B5-O6 0°; O4-B5-O6-H14 0°; O4-B5-C7-C8 -179°; hydrogen bond O6-H···O1 1.87 Å,0.0
2,O1-C2-O3-H13 0°; O1-C2-O4-B5 -1°; C2-O4-B5-O6 0°; O4-B5-O6-H14 0°; O4-B5-C7-C8 -1°; hydrogen bond O6-H···O1 1.90 Å,3.8
3,O1-C2-O3-H13 -180°; O1-C2-O4-B5 -180°; C2-O4-B5-O6 0°; O4-B5-O6-H14 180°; O4-B5-C7-C8 0°; hydrogen bond O3-H···O6 1.79 Å; hydrogen bond O6-H···N12 2.22 Å,8.4
4,O1-C2-O3-H13 -2°; O1-C2-O4-B5 40°; C2-O4-B5-O6 -154°; O4-B5-O6-H14 4°; O4-B5-C7-C8 -162°,15.0
5,O1-C2-O3-H13 176°; O1-C2-O4-B5 -37°; C2-O4-B5-O6 150°; O4-B5-O6-H14 -6°; O4-B5-C7-C8 160°,24.3

O=C(O)OB(O)n1nnnc1Cl

conformer,shape,relative energy (kJ/mol)
1,O1-C2-O3-H13 0°; O1-C2-O4-B5 0°; C2-O4-B5-O6 0°; O4-B5-O6-H14 0°; O4-B5-N7-N8 0°; hydrogen bond O6-H···O1 1.88 Å,0.0
2,O1-C2-O3-H13 0°; O1-C2-O4-B5 -1°; C2-O4-B5-O6 0°; O4-B5-O6-H14 0°; O4-B5-N7-N8 177°; hydrogen bond O6-H···O1 1.91 Å,3.4
3,O1-C2-O3-H13 1°; O1-C2-O4-B5 8°; C2-O4-B5-O6 -120°; O4-B5-O6-H14 -177°; O4-B5-N7-N8 -177°; hydrogen bond O6-H···N8 2.28 Å,13.1
4,O1-C2-O3-H13 180°; O1-C2-O4-B5 -180°; C2-O4-B5-O6 0°; O4-B5-O6-H14 180°; O4-B5-N7-N8 -180°; hydrogen bond O3-H···O6 1.82 Å,20.4
5,O1-C2-O3-H13 1°; O1-C2-O4-B5 -26°; C2-O4-B5-O6 137°; O4-B5-O6-H14 175°; O4-B5-N7-N8 -10°,21.2

O=C(O)OB(OCCC[C@H]1CO1)[C@H]1C[C@@H](B(O)OCCO)CS1

conformer,shape,relative energy (kJ/mol)
1,O1-C2-O3-H24 -2°; O1-C2-O4-B5 152°; C2-O4-B5-O6 -12°; O4-B5-O6-C7 -180°; B5-O6-C7-C8 85°; hydrogen bond O21-H···O1 1.97 Å,0.0
2,O1-C2-O3-H24 0°; O1-C2-O4-B5 -38°; C2-O4-B5-O6 -21°; O4-B5-O6-C7 177°; B5-O6-C7-C8 -94°,9.8
3,O1-C2-O3-H24 0°; O1-C2-O4-B5 164°; C2-O4-B5-O6 -56°; O4-B5-O6-C7 -4°; B5-O6-C7-C8 -141°,11.9
4,O1-C2-O3-H24 -178°; O1-C2-O4-B5 -6°; C2-O4-B5-O6 -54°; O4-B5-O6-C7 2°; B5-O6-C7-C8 -149°,23.6
5,O1-C2-O3-H24 -180°; O1-C2-O4-B5 19°; C2-O4-B5-O6 -161°; O4-B5-O6-C7 8°; B5-O6-C7-C8 93°,29.4